Tautomeric equilibria (computed, isolated molecules, 298.15 K, ±0.011 to 0.03 eV):

tautomer A: tautomer B; ΔH (A to B) (eV); ΔG (A to B) (eV)
- CC(O)=CCC(=O)CCF: CC(=O)CCC(=O)CCF; -0.438; -0.490
- CC(O)=CCC(O)=CCF: CC(=O)CCC(=O)CCF; -0.903; -0.955
- CC(=O)CC=C(O)CCF: CC(=O)CCC(=O)CCF; -0.382; -0.423
- CC(=O)CCC(O)=CCF: CC(=O)CCC(=O)CCF; -0.418; -0.441
- CC(=O)CCC(O)=Cc1ccc(F)cc1: CC(=O)CCC(=O)Cc1ccc(F)cc1; -0.279; -0.315
- C=C(O)CC=C(O)Cc1ccc(F)cc1: CC(=O)CCC(=O)Cc1ccc(F)cc1; -0.972; -1.025
- CC(O)=CCC(O)=Cc1ccc(F)cc1: CC(=O)CCC(=O)Cc1ccc(F)cc1; -0.802; -0.850
- C=C(O)CCC(=O)Cc1ccc(F)cc1: CC(=O)CCC(=O)Cc1ccc(F)cc1; -0.531; -0.583
- CC(O)=CC=C(C)O: CC(=O)CCC(C)=O; -0.847; -0.875
- C=C(O)CCC(=C)O: CC(=O)CCC(C)=O; -1.097; -1.139
- C=C(O)CC=C(C)O: CC(=O)CCC(C)=O; -0.985; -1.023
- CC(=O)CC=C(C)O: CC(=O)CCC(C)=O; -0.406; -0.433
- CC(O)=CCN: CC(=O)CCN; -0.318; -0.363
- C=C(O)CCN: CC(=O)CCN; -0.435; -0.491
- C=C(O)COC(F)(F)F: CC(=O)COC(F)(F)F; -0.475; -0.497
- CC(O)=COC(F)(F)F: CC(=O)COC(F)(F)F; -0.330; -0.352
- C=C(O)CS: CC(=O)CS; -0.460; -0.502
- CC(O)C=S: CC(=O)CS; -0.570; -0.613
- CC(O)=CS: CC(=O)CS; -0.226; -0.263
- CC(O)=CS(C)(=O)=O: CC(=O)CS(C)(=O)=O; -0.153; -0.180
- C=C(O)CS(C)(=O)=O: CC(=O)CS(C)(=O)=O; -0.401; -0.435
- CC(=O)C=[N+]([O-])O: CC(=O)C[N+](=O)[O-]; -0.147; -0.186
- C=C(O)C[N+](=O)[O-]: CC(=O)C[N+](=O)[O-]; -0.405; -0.446
- CC(O)=C=[N+]([O-])O: CC(=O)C[N+](=O)[O-]; -1.967; -1.950
- C=C(O)C=[N+]([O-])O: CC(=O)C[N+](=O)[O-]; -0.656; -0.707
- C=C(O)C=C1C=CNC=C1: CC(=O)Cc1ccncc1; -1.169; -1.191
- C=C(O)Cc1ccncc1: CC(=O)Cc1ccncc1; -0.475; -0.500
- CC(=O)C=C1C=CNC=C1: CC(=O)Cc1ccncc1; -0.488; -0.490
- CC(O)=Cc1ccncc1: CC(=O)Cc1ccncc1; -0.290; -0.324
- CC(=O)NC=C(O)CC(=O)O: CC(=O)NCC(=O)CC(=O)O; -0.190; -0.212
- CC(=O)NC=C(O)C=C(O)O: CC(=O)NCC(=O)CC(=O)O; -0.836; -0.913
- CC(O)=NC=C(O)CC(=O)O: CC(=O)NCC(=O)CC(=O)O; -0.691; -0.714
- C=C(O)NCC(=O)C=C(O)O: CC(=O)NCC(=O)CC(=O)O; -1.281; -1.369
- C=C(O)NC=C(O)CF: CC(=O)NCC(=O)CF; -1.340; -1.374
- C=C(O)NCC(O)=CF: CC(=O)NCC(=O)CF; -1.520; -1.579
- CC(O)=NCC(=O)CF: CC(=O)NCC(=O)CF; -0.606; -0.650
- C=C(O)NCC(=O)CF: CC(=O)NCC(=O)CF; -1.070; -1.107
- C=C(O)NCC(=O)CS: CC(=O)NCC(=O)CS; -1.079; -1.131
- C=C(O)NCC(O)C=S: CC(=O)NCC(=O)CS; -1.635; -1.701
- CC(O)=NC=C(O)CS: CC(=O)NCC(=O)CS; -0.693; -0.728
- CC(O)=NCC(O)C=S: CC(=O)NCC(=O)CS; -1.074; -1.167